Conformers (calculated, gas phase, atoms numbered as in the SMILES, hydrogens last, ±0.1 kcal/mol)

CC(=O)C[C@@H]1CC[C@@H]([Si](C)(C)C)C1=O:

conformer: shape | relative energy (kcal/mol)
1: C1-C2-C4-C5 -142°; C2-C4-C5-C6 -172°; C7-C8-Si9-C10 -173° | 0.00
2: C1-C2-C4-C5 172°; C2-C4-C5-C6 -74°; C7-C8-Si9-C10 -171° | 0.14
3: C1-C2-C4-C5 178°; C2-C4-C5-C6 65°; C7-C8-Si9-C10 70° | 0.30

CC(=O)C[C@@H]1CC[C@H]([Si](C)(C)C)C1=O:

1: C1-C2-C4-C5 176°; C2-C4-C5-C6 68°; C7-C8-Si9-C10 -30° | 0.00
2: C1-C2-C4-C5 173°; C2-C4-C5-C6 -73°; C7-C8-Si9-C10 -66° | 0.47
3: C1-C2-C4-C5 173°; C2-C4-C5-C6 -74°; C7-C8-Si9-C10 178° | 0.49
4: C1-C2-C4-C5 -136°; C2-C4-C5-C6 -169°; C7-C8-Si9-C10 -62° | 1.05